## Tautomers, computed (gas phase, 298.15 K, ±3 kJ/mol)

tautomer A,tautomer B,ΔH (A to B) (kJ/mol),ΔG (A to B) (kJ/mol)
C=CCNS(=O)(=O)CC(C)=O,C=CCNS(=O)(=O)CC(=C)O,44,47
C=CCNS(=O)(=O)CC(C)=O,C=CCNS(=O)(=O)C=C(C)O,19,23
NC(=O)c1ccc(-c2ccccc2)cc1C(N)=O,N=C(O)c1cc(-c2ccccc2)ccc1C(N)=O,50,52
NC(=O)c1ccc(-c2ccccc2)cc1C(N)=O,N=C(O)c1ccc(-c2ccccc2)cc1C(=N)O,108,110
NC(=O)c1ccc(-c2ccccc2)cc1C(N)=O,N=C(O)c1ccc(-c2ccccc2)cc1C(N)=O,50,53
C[Si](C)(C)c1cc(C(N)=O)ccc1C(=O)O,C[Si](C)(C)c1cc(C(=N)O)ccc1C(=O)O,47,49
O=[N+]([O-])Cc1cccc(-c2ccc(Cl)cc2)c1,[O-][N+](O)=Cc1cccc(-c2ccc(Cl)cc2)c1,30,31
COc1nc[nH]c1NO,COc1[nH]cnc1NO,8,10
CC(C)c1cccc(C(F)(F)F)n1,CC(C)=C1C=CC=C(C(F)(F)F)N1,96,91
CC(=O)CC(=O)C=CC(O)S(C)(=O)=O,CC(O)=CC(=O)C=CC(O)S(C)(=O)=O,-14,-12
CC(=O)CC(=O)C=CC(O)S(C)(=O)=O,C=C(O)CC(=O)C=CC(O)S(C)(=O)=O,56,57
CC(=O)CC(=O)C=CC(O)S(C)(=O)=O,CC(=O)C=C(O)C=CC(O)S(C)(=O)=O,-7,-8
CC(=O)CC(=O)C=CC(O)S(C)(=O)=O,C=C(O)C=C(O)C=CC(O)S(C)(=O)=O,58,59
CS(=O)(=O)c1cccc(NCC(N)=O)c1,CS(=O)(=O)c1cccc(NCC(=N)O)c1,49,50
CS(=O)(=O)c1cccc(NCC(N)=O)c1,CS(=O)(=O)c1cccc(N=CC(N)O)c1,93,92
CS(=O)(=O)c1cccc(NCC(N)=O)c1,CS(=O)(=O)c1cccc(NC=C(N)O)c1,84,84